# Calculated bonds broken and formed (isolated molecules, 298.15 K, bond dissociation enthalpies in kJ/mol, machine-learned potential, ±2 kJ/mol)

CCOc1nnns1 + CCl (chloromethane) → C (methane) + ClCCOc1nnns1: ΔH -8 kJ/mol
  broken: H-C in CCOc1nnns1 431, C-Cl in CCl (chloromethane) 350
  formed: H-C in C (methane) 438, C-Cl in ClCCOc1nnns1 351

CCOc1nnsn1 + CCl (chloromethane) → CCCOc1nnsn1 + Cl (hydrogen chloride): ΔH -31 kJ/mol
  broken: C-H in CCOc1nnsn1 433, C-Cl in CCl (chloromethane) 350
  formed: C-C in CCCOc1nnsn1 383, H-Cl in Cl (hydrogen chloride) 431